One bond to hydrogen stretched or pressed: calculated positions (Å) and forces (eV/Å, ±0.009); atoms in the order of the SMILES, hydrogens last

molecule	bond	relaxed length (Å)	length (Å)	force on H, away from its neighbour (eV/Å)	energy above the relaxed shape (eV)
C#C/C=C/C=C/C=C\N(C)C	C5–H15	1.085	1.304	-4.070	0.543
COCCC(=N)c1ccc(OC)cc1	C4–H20	1.092	1.311	-3.860	0.517
C=CC[C@H](O)/C=C\CN	C2–H12	1.082	1.407	-4.728	1.037
CCCC(=O)C[C@H](O)c1ccc(C)cc1	C13–H29	1.090	1.417	-4.413	0.979
OCC/C=C\S	C3–H10	1.092	1.310	-3.875	0.521
C=CC[C@H](C=C)OC/C=C/c1ccccc1	C13–H31	1.082	1.298	-4.180	0.554

## C#C/C=C/C=C/C=C\N(C)C

atom x y z Fx Fy Fz
C1 -3.546 -4.962 1.106 -0.065 -0.032 0.025
C2 -2.558 -4.410 0.684 0.017 0.025 -0.009
C3 -1.387 -3.784 0.179 0.005 -0.023 -0.003
C4 -1.158 -2.456 0.273 0.141 -0.198 -0.105
C5 0.022 -1.809 -0.232 2.440 -1.977 -1.572
C6 0.235 -0.476 -0.130 0.267 -0.209 -0.165
C7 1.411 0.168 -0.657 -0.007 0.016 0.003
C8 1.812 1.465 -0.645 0.019 0.033 -0.004
N9 1.301 2.583 -0.032 0.010 0.019 0.008
C10 1.566 3.852 -0.679 -0.008 -0.008 -0.004
C11 0.062 2.526 0.706 -0.017 0.021 -0.016
H12 -4.420 -5.439 1.477 0.030 0.011 -0.010
H13 -0.654 -4.421 -0.302 -0.008 0.031 0.011
H14 -1.902 -1.833 0.757 0.032 0.028 -0.013
H15 0.917 -2.558 -0.813 -2.795 2.335 1.816
H16 -0.535 0.110 0.352 -0.039 -0.029 0.012
H17 2.101 -0.494 -1.166 -0.025 -0.012 0.008
H18 2.730 1.684 -1.178 -0.011 -0.001 0.004
H19 1.503 4.655 0.054 -0.002 -0.001 0.003
H20 0.857 4.062 -1.488 -0.001 0.001 0.002
H21 2.570 3.844 -1.096 0.005 0.000 -0.001
H22 -0.806 2.343 0.061 0.005 0.005 0.004
H23 0.115 1.743 1.458 -0.001 -0.012 0.011
H24 -0.083 3.479 1.212 0.008 -0.022 -0.006

## COCCC(=N)c1ccc(OC)cc1

atom x y z Fx Fy Fz
C1 -1.355 -0.212 -5.117 0.007 0.002 -0.028
O2 -1.321 -0.389 -3.719 0.021 0.022 0.000
C3 -1.217 0.847 -3.043 -0.231 -0.162 0.045
C4 -1.211 0.608 -1.551 -2.532 -1.831 0.765
C5 0.039 -0.060 -1.012 -0.239 -0.094 0.119
N6 0.940 -0.605 -1.733 0.014 0.029 -0.108
C7 0.214 -0.067 0.464 -0.054 0.029 0.007
C8 1.418 -0.501 1.014 0.033 -0.010 -0.039
C9 1.622 -0.529 2.387 -0.014 0.002 0.033
C10 0.597 -0.122 3.243 0.036 0.001 0.003
O11 0.690 -0.109 4.597 -0.001 -0.002 0.001
C12 1.916 -0.533 5.161 0.002 -0.009 0.021
C13 -0.616 0.308 2.711 -0.033 0.018 -0.005
C14 -0.801 0.338 1.339 0.041 -0.012 0.002
H15 -2.214 0.396 -5.416 -0.004 0.003 0.005
H16 -1.438 -1.197 -5.567 0.002 0.010 0.009
H17 -0.442 0.273 -5.476 0.000 -0.002 -0.007
H18 -2.067 1.486 -3.309 0.014 -0.005 -0.002
H19 -0.302 1.369 -3.353 0.023 -0.004 0.045
H20 -2.259 -0.112 -1.232 3.083 2.122 -0.943
H21 -1.331 1.572 -1.054 -0.167 -0.087 0.064
H22 0.677 -0.569 -2.716 0.008 -0.020 0.033
H23 2.202 -0.819 0.342 -0.015 0.004 0.014
H24 2.570 -0.865 2.775 0.006 -0.003 -0.003
H25 2.133 -1.570 4.900 -0.003 0.000 0.000
H26 2.741 0.102 4.835 0.004 0.006 -0.004
H27 1.797 -0.448 6.236 -0.004 -0.002 -0.011
H28 -1.401 0.616 3.388 0.012 -0.006 -0.001
H29 -1.754 0.672 0.957 -0.010 0.002 -0.011

## C=CC[C@H](O)/C=C\CN

atom x y z Fx Fy Fz
C1 2.567 2.767 1.177 -0.306 0.111 0.335
C2 1.631 1.833 1.337 -2.772 0.554 2.741
C3 1.558 0.578 0.527 -0.294 -0.018 0.269
C4 0.227 0.450 -0.216 -0.055 0.007 -0.006
O5 -0.790 0.439 0.757 -0.036 -0.046 -0.038
C6 0.258 -0.754 -1.115 -0.013 -0.022 0.008
C7 -0.559 -1.812 -1.167 0.019 0.017 0.006
C8 -1.795 -2.066 -0.341 0.013 -0.017 -0.012
N9 -2.777 -0.984 -0.523 -0.017 0.022 -0.027
H10 3.351 2.657 0.439 -0.013 -0.072 -0.038
H11 2.578 3.664 1.780 0.018 -0.023 -0.032
H12 0.620 2.008 2.300 3.389 -0.596 -3.243
H13 1.646 -0.296 1.178 0.008 0.013 -0.012
H14 2.380 0.550 -0.190 0.024 0.068 0.016
H15 0.124 1.334 -0.862 0.003 0.007 0.007
H16 -1.629 0.214 0.315 0.030 0.001 -0.003
H17 1.081 -0.739 -1.823 0.005 0.001 -0.003
H18 -0.325 -2.571 -1.903 -0.001 0.000 -0.004
H19 -1.543 -2.099 0.718 0.000 -0.003 0.003
H20 -2.199 -3.043 -0.617 0.001 0.006 0.005
H21 -3.002 -0.884 -1.505 0.008 -0.004 0.016
H22 -3.638 -1.204 -0.040 -0.011 -0.004 0.009

## CCCC(=O)C[C@H](O)c1ccc(C)cc1

atom x y z Fx Fy Fz
C1 -1.676 3.385 -4.354 -0.011 0.014 0.004
C2 -2.175 2.667 -3.109 -0.019 0.006 -0.006
C3 -1.069 1.884 -2.426 0.024 -0.003 0.020
C4 -1.513 1.146 -1.188 -0.033 -0.005 0.012
O5 -2.683 1.099 -0.856 0.029 0.005 -0.011
C6 -0.432 0.471 -0.373 0.000 0.007 -0.021
C7 -0.981 -0.474 0.693 -0.013 -0.013 0.002
O8 -1.761 0.240 1.632 -0.022 0.014 -0.011
C9 0.145 -1.165 1.414 0.011 0.014 0.021
C10 0.748 -2.287 0.855 0.015 0.018 0.003
C11 1.824 -2.903 1.486 0.032 -0.083 -0.016
C12 2.321 -2.415 2.691 0.017 -0.138 0.305
C13 3.473 -3.084 3.387 -1.137 -1.122 3.101
C14 1.709 -1.292 3.247 -0.009 0.078 0.006
C15 0.636 -0.671 2.622 0.027 -0.010 -0.022
H16 -1.274 2.678 -5.080 0.000 -0.008 -0.007
H17 -0.883 4.092 -4.108 0.007 0.005 0.001
H18 -2.479 3.940 -4.836 0.012 -0.008 0.003
H19 -2.987 1.987 -3.364 -0.003 0.000 -0.001
H20 -2.593 3.384 -2.401 0.001 0.001 -0.003
H21 -0.639 1.143 -3.108 0.001 -0.004 -0.002
H22 -0.235 2.536 -2.147 -0.011 -0.006 -0.003
H23 0.248 -0.056 -1.047 -0.006 -0.002 0.001
H24 0.160 1.251 0.115 0.015 0.012 0.005
H25 -1.597 -1.233 0.197 0.000 -0.007 -0.002
H26 -2.480 0.630 1.120 0.022 -0.015 0.014
H27 0.368 -2.692 -0.075 0.002 -0.007 -0.010
H28 2.275 -3.781 1.039 -0.019 0.017 0.014
H29 3.082 -3.569 4.660 1.274 1.488 -3.955
H30 4.296 -2.387 3.543 -0.098 -0.088 0.308
H31 3.847 -3.925 2.808 -0.093 -0.131 0.242
H32 2.075 -0.899 4.188 -0.011 -0.028 0.002
H33 0.161 0.189 3.070 -0.002 0.002 0.005

## OCC/C=C\S

atom x y z Fx Fy Fz
O1 -0.861 -0.539 -1.573 0.021 -0.057 -0.025
C2 0.388 -1.034 -1.120 -0.003 0.300 -0.127
C3 1.017 -0.120 -0.074 0.367 2.922 -1.283
C4 0.187 -0.030 1.169 0.054 0.195 -0.178
C5 -0.747 0.892 1.435 -0.063 0.045 0.006
S6 -1.277 2.243 0.449 0.010 -0.030 0.010
H7 -1.460 -0.525 -0.821 -0.011 0.004 0.018
H8 1.025 -1.088 -2.001 -0.011 -0.009 0.015
H9 0.279 -2.045 -0.718 0.016 -0.003 0.058
H10 1.187 1.068 -0.600 -0.460 -3.514 1.568
H11 2.005 -0.510 0.178 0.046 0.161 -0.064
H12 0.342 -0.791 1.924 0.045 -0.008 -0.011
H13 -1.270 0.865 2.382 0.008 -0.008 -0.006
H14 -0.786 1.816 -0.719 -0.017 0.002 0.020

## C=CC[C@H](C=C)OC/C=C/c1ccccc1

atom x y z Fx Fy Fz
C1 0.164 -2.670 3.423 -0.016 0.006 0.026
C2 0.950 -2.701 2.348 0.013 -0.009 0.001
C3 0.540 -3.282 1.032 0.020 0.013 -0.018
C4 0.529 -2.241 -0.083 0.021 -0.013 0.014
C5 0.057 -2.830 -1.378 0.006 0.006 0.014
C6 -1.046 -2.435 -2.011 -0.001 0.001 -0.005
O7 1.867 -1.765 -0.197 -0.019 -0.009 0.005
C8 2.000 -0.630 -1.042 -0.023 0.000 -0.021
C9 1.333 0.583 -0.474 0.018 -0.005 0.031
C10 0.365 1.246 -1.116 0.010 -0.016 -0.008
C11 -0.347 2.437 -0.641 -0.063 0.043 -0.040
C12 0.076 3.183 0.464 0.119 0.110 0.222
C13 -0.643 4.291 0.886 1.207 1.927 2.949
C14 -1.796 4.683 0.210 0.014 0.186 0.196
C15 -2.221 3.958 -0.895 0.058 -0.073 -0.021
C16 -1.499 2.848 -1.318 0.007 -0.007 0.002
H17 -0.837 -3.083 3.400 0.012 0.000 -0.001
H18 0.500 -2.235 4.354 -0.006 -0.003 -0.015
H19 1.946 -2.278 2.397 0.000 0.003 -0.003
H20 1.232 -4.076 0.738 -0.004 0.007 -0.001
H21 -0.456 -3.717 1.109 -0.017 -0.011 0.003
H22 -0.135 -1.417 0.200 -0.006 0.008 -0.001
H23 0.672 -3.625 -1.787 0.002 -0.009 -0.001
H24 -1.659 -1.636 -1.613 0.000 0.002 -0.001
H25 -1.369 -2.902 -2.930 -0.006 0.003 -0.006
H26 3.075 -0.473 -1.126 0.021 0.009 -0.003
H27 1.603 -0.840 -2.040 0.002 0.001 0.009
H28 1.661 0.890 0.514 -0.011 -0.004 -0.015
H29 0.047 0.867 -2.084 -0.005 0.008 0.007
H30 0.978 2.902 0.991 -0.009 -0.007 -0.013
H31 -0.231 4.970 1.913 -1.331 -2.183 -3.307
H32 -2.352 5.548 0.540 0.000 -0.004 -0.006
H33 -3.111 4.256 -1.431 -0.008 0.018 0.010
H34 -1.830 2.285 -2.181 -0.006 0.000 -0.005